Calculated bonds broken and formed (isolated molecules, 298.15 K, bond dissociation enthalpies in kcal/mol, machine-learned potential, ±0.6 kcal/mol):

CC(O)=COc1ccccc1 + BrBr (bromine) -> CC(O)=COc1cccc(Br)c1 + Br (hydrogen bromide); broken C-H in CC(O)=COc1ccccc1 112.5, Br-Br in BrBr (bromine) 46.0; formed C-Br in CC(O)=COc1cccc(Br)c1 81.8, H-Br in Br (hydrogen bromide) 87.2; ΔH 158.5 - 169.0 = -10.5 kcal/mol